**Enthalpies of isomers (computed, isolated molecules, 298.15 K)**

C12H20S (±1 kJ/mol)

isomer: ΔH relative to the lowest isomer listed (kJ/mol)
C1CC[C@]23CCC[C@H]2SCC[C@H]3C1: 0.0
C1CC[C@]23CCC[C@H]2SCC[C@@H]3C1: 1.0
C1CC[C@]23CCC[C@@H]2SCC[C@@H]3C1: 5.1
C1CC[C@]23CCC[C@@H]2SCC[C@H]3C1: 59.8

C6H9F3N2O (±0.9 kJ/mol)

CN(C)CC(=O)/N=C/C(F)(F)F: 0.0
CN(C)CC(=O)/N=C\C(F)(F)F: 6.6

C8H16N2O2 (±2 kJ/mol)

CC(=O)[C@H](N)C(=O)NCC(C)C: 0.0
CC(C)(C)CNC(=O)[C@H](N)C=O: 17.9
CC(C)(C)[C@H](N)C(=O)NCC=O: 35.3
C=C(C)[C@H](N)C(=O)NCCOC: 124.8
CO[C@H](N)C(=O)NCC1CCC1: 139.8
COCNC(=O)[C@H](N)C1CCC1: 143.9

C10H12O (±0.9 kJ/mol)

C#CC[C@@H]1C=C[C@@H](OC)C=C1: 0.0
C#CC[C@@H]1C=C[C@H](OC)C=C1: 0.3

C6H9N (±0.7 kJ/mol)

C#CC/C(C)=C\N: 0.0
C#CC/C(C)=C/N: 0.7

C11H11FO2 (±1 kJ/mol)

C=C(CO/C=C\O)c1ccc(F)cc1: 0.0
C=C(CO/C=C/O)c1ccc(F)cc1: 23.7